**Geometry, calculated (gas phase, Å, at the energy minimum)**

22
C9H8ClF3S
H 0.411 -3.327 -0.121
F 2.745 1.048 0.122
C -1.578 -2.551 -0.284
H -0.655 1.370 2.305
C 0.255 -1.313 0.633
H -3.473 -1.549 -0.340
C -0.580 -0.223 0.867
H 0.602 2.430 -1.920
C -1.925 -0.316 0.506
H -2.580 0.531 0.665
H 0.526 0.781 -1.285
C -0.237 -2.482 0.059
F 2.832 3.030 -0.717
C 2.343 1.806 -0.909
C 0.843 1.800 -1.067
H 0.975 0.883 1.845
F 2.926 1.310 -2.009
Cl -2.204 -3.997 -0.998
C -2.431 -1.474 -0.065
H 1.301 -1.250 0.901
S -0.061 2.457 0.339
C -0.035 1.035 1.474
SMILES: FC(F)(F)CSCc1ccc(Cl)cc1